**Electron affinities of radicals (computed, gas phase, 298.15 K, ±0.7 kcal/mol)**

radical,anion,electron affinity (kcal/mol)
CC(COc1ccccc1)OC(=O)[CH]C(F)(F)F,CC(COc1ccccc1)OC(=O)[CH-]C(F)(F)F,70.2